## Calculated proton affinities of O=CCOC(=O)CO[N+](=O)[O-] (gas phase, 298.15 K, ±0.5 kcal/mol)

ion formed	atom	proton affinity (kcal/mol)
O=CCOC(=[OH+])CO[N+](=O)[O-]	O	188.9
O=CC[OH+]C(=O)CO[N+](=O)[O-]	O	174.4